Calculated enthalpies of homolysis (isolated molecules, 298.15 K, machine-learned potential, ±0.5 kcal/mol)

COC(=O)c1nc(OC(C)=O)cs1:

| bond | radicals formed | enthalpy of homolysis (kcal/mol) |
| --- | --- | --- |
| C-H | COC(=O)c1nc(OC(C)=O)[c]s1 + hydrogen atom, [H] | 118.6 |
| C-C | CO[C]=O + CC(=O)Oc1cs[c]n1 | 104.5 |
| C-O | COC(=O)c1n[c]cs1 + CC([O])=O | 102.3 |
| C-O | methoxy radical, C[O] + CC(=O)Oc1csc([C]=O)n1 | 100.1 |
| C-H | [CH2]OC(=O)c1nc(OC(C)=O)cs1 + hydrogen atom, [H] | 99.5 |
| C-H | [CH2]C(=O)Oc1csc(C(=O)OC)n1 + hydrogen atom, [H] | 98.2 |
| C-C | COC(=O)c1nc(O[C]=O)cs1 + methyl radical, [CH3] | 94.9 |
| C-O | methyl radical, [CH3] + CC(=O)Oc1csc(C([O])=O)n1 | 89.5 |
| C-O | COC(=O)c1nc([O])cs1 + acetyl radical, C[C]=O | 73.5 |

COC(=O)c1nc(OC)cs1:

| bond | radicals formed | enthalpy of homolysis (kcal/mol) |
| --- | --- | --- |
| C-H | COC(=O)c1nc(OC)[c]s1 + hydrogen atom, [H] | 120.0 |
| C-O | COC(=O)c1n[c]cs1 + methoxy radical, C[O] | 105.6 |
| C-C | CO[C]=O + COc1cs[c]n1 | 105.0 |
| C-O | methoxy radical, C[O] + COc1csc([C]=O)n1 | 99.7 |
| C-H | [CH2]OC(=O)c1nc(OC)cs1 + hydrogen atom, [H] | 99.3 |
| C-H | [CH2]Oc1csc(C(=O)OC)n1 + hydrogen atom, [H] | 98.5 |
| C-O | methyl radical, [CH3] + COc1csc(C([O])=O)n1 | 89.0 |
| C-O | COC(=O)c1nc([O])cs1 + methyl radical, [CH3] | 63.9 |

COC(=O)c1nc(S(C)(=O)=O)cs1:

| bond | radicals formed | enthalpy of homolysis (kcal/mol) |
| --- | --- | --- |
| C-H | COC(=O)c1nc(S(C)(=O)=O)[c]s1 + hydrogen atom, [H] | 120.9 |
| C-H | [CH2]S(=O)(=O)c1csc(C(=O)OC)n1 + hydrogen atom, [H] | 104.9 |
| C-C | CO[C]=O + CS(=O)(=O)c1cs[c]n1 | 104.3 |
| C-O | methoxy radical, C[O] + CS(=O)(=O)c1csc([C]=O)n1 | 100.9 |
| C-H | [CH2]OC(=O)c1nc(S(C)(=O)=O)cs1 + hydrogen atom, [H] | 99.8 |
| C-O | methyl radical, [CH3] + CS(=O)(=O)c1csc(C([O])=O)n1 | 90.7 |
| C-S | COC(=O)c1n[c]cs1 + C[S](=O)=O | 82.3 |
| C-S | COC(=O)c1nc([S](=O)=O)cs1 + methyl radical, [CH3] | 73.9 |

COC(=O)c1nccs1:

| bond | radicals formed | enthalpy of homolysis (kcal/mol) |
| --- | --- | --- |
| C-H | COC(=O)c1nc[c]s1 + hydrogen atom, [H] | 118.5 |
| C-H | COC(=O)c1n[c]cs1 + hydrogen atom, [H] | 114.6 |
| C-C | CO[C]=O + [c]1nccs1 | 103.7 |
| C-O | methoxy radical, C[O] + O=[C]c1nccs1 | 99.8 |
| C-H | [CH2]OC(=O)c1nccs1 + hydrogen atom, [H] | 99.4 |
| C-O | methyl radical, [CH3] + [O]C(=O)c1nccs1 | 89.2 |

COc1csc(C(C)(C)C)n1:

| bond | radicals formed | enthalpy of homolysis (kcal/mol) |
| --- | --- | --- |
| C-H | COc1[c]sc(C(C)(C)C)n1 + hydrogen atom, [H] | 119.0 |
| C-O | methoxy radical, C[O] + CC(C)(C)c1n[c]cs1 | 103.7 |
| C-H | [CH2]C(C)(C)c1nc(OC)cs1 + hydrogen atom, [H] | 101.8 |
| C-C | COc1cs[c]n1 + tert-butyl radical, C[C](C)C | 101.6 |
| C-H | [CH2]Oc1csc(C(C)(C)C)n1 + hydrogen atom, [H] | 97.9 |
| C-C | COc1csc([C](C)C)n1 + methyl radical, [CH3] | 70.5 |
| C-O | methyl radical, [CH3] + CC(C)(C)c1nc([O])cs1 | 59.2 |

COc1csc(C(F)(F)F)n1:

| bond | radicals formed | enthalpy of homolysis (kcal/mol) |
| --- | --- | --- |
| C-H | COc1[c]sc(C(F)(F)F)n1 + hydrogen atom, [H] | 120.2 |
| C-F | COc1csc([C](F)F)n1 + fluorine atom, [F] | 113.6 |
| C-C | COc1cs[c]n1 + F[C](F)F | 105.6 |
| C-O | methoxy radical, C[O] + FC(F)(F)c1n[c]cs1 | 105.1 |
| C-H | [CH2]Oc1csc(C(F)(F)F)n1 + hydrogen atom, [H] | 98.8 |
| C-O | methyl radical, [CH3] + [O]c1csc(C(F)(F)F)n1 | 63.7 |

COc1csc(CN)n1:

| bond | radicals formed | enthalpy of homolysis (kcal/mol) |
| --- | --- | --- |
| C-H | COc1[c]sc(CN)n1 + hydrogen atom, [H] | 118.6 |
| C-O | methoxy radical, C[O] + NCc1n[c]cs1 | 104.0 |
| N-H | COc1csc(C[NH])n1 + hydrogen atom, [H] | 100.3 |
| C-H | [CH2]Oc1csc(CN)n1 + hydrogen atom, [H] | 97.9 |
| C-C | COc1cs[c]n1 + [CH2]N | 96.6 |
| C-H | COc1csc([CH]N)n1 + hydrogen atom, [H] | 74.9 |
| C-N | [CH2]c1nc(OC)cs1 + amino radical, [NH2] | 69.1 |
| C-O | methyl radical, [CH3] + NCc1nc([O])cs1 | 58.7 |